## Calculated tautomeric equilibria (gas phase, 298.15 K, ±0.4 kcal/mol)

| tautomer A | tautomer B | ΔH (A to B) (kcal/mol) | ΔG (A to B) (kcal/mol) |
| --- | --- | --- | --- |
| NCCN=CCC(=O)O | NCCN=CC=C(O)O | 7.8 | 8.4 |
| NCCN=CCC(=O)O | NCCNC=CC(=O)O | -5.0 | -4.8 |
| NCN=CCC(=O)O | NCNC=CC(=O)O | -7.2 | -6.6 |
| NCN=CCC(=O)O | NCN=CC=C(O)O | 6.6 | 7.8 |